Bond strengths, computed (isolated molecules, 298.15 K, machine-learned potential, ±0.02 eV)

COCCS

bond: radicals formed; bond dissociation enthalpy (eV)
C-S: [CH2]COC + [SH]; 3.293
C-C: [CH2]OC + [CH2]S; 3.516
C-O: [CH3] + [O]CCS; 3.649
C-O: C[O] + [CH2]CS; 3.708
S-H: COCC[S] + [H]; 3.800
C-H: COC[CH]S + [H]; 4.060
C-H: CO[CH]CS + [H]; 4.068
C-H: [CH2]OCCS + [H]; 4.185

OC1CCC(Br)C1

C-Br: OC1C[CH]CC1 + [Br]; 3.011
C-O: [OH] + BrC1C[CH]CC1; 4.046
C-H: OC1C[CH]C(Br)C1 + [H]; 4.065
C-H: O[C]1CCC(Br)C1 + [H]; 4.092
C-H: OC1[CH]C(Br)CC1 + [H]; 4.168
C-H: OC1CC[C](Br)C1 + [H]; 4.176
C-H: OC1[CH]CC(Br)C1 + [H]; 4.223
O-H: [O]C1CCC(Br)C1 + [H]; 4.580

C#CC=NCNC(C)=O

C-N: C#CC=[N] + [CH2]NC(C)=O; 3.138
C-H: C#CC=N[CH]NC(C)=O + [H]; 3.162
C-N: C#CC=N[CH2] + CC([NH])=O; 3.480
C-C: C#CC=NCN[C]=O + [CH3]; 3.868
C-H: C#C[C]=NCNC(C)=O + [H]; 4.122
C-N: C#CC=NC[NH] + C[C]=O; 4.174
C-H: C#CC=NCNC([CH2])=O + [H]; 4.292
N-H: C#CC=NC[N]C(C)=O + [H]; 4.746
C-C: [C]#C + [CH]=NCNC(C)=O; 5.436
C-H: [C]#CC=NCNC(C)=O + [H]; 5.783

BrC1CO1

C-Br: [Br] + [CH]1CO1; 3.220
C-H: Br[C]1CO1 + [H]; 4.408
C-H: BrC1[CH]O1 + [H]; 4.523

ClC1CCNCC1

C-Cl: [Cl] + [CH]1CCNCC1; 3.734
C-H: ClC1C[CH]NCC1 + [H]; 3.983
N-H: ClC1CC[N]CC1 + [H]; 4.147
C-H: Cl[C]1CCNCC1 + [H]; 4.185
C-H: ClC1[CH]CNCC1 + [H]; 4.323

C1CNCC2CCC2C1

C-H: [CH]1NCCCC2CCC12 + [H]; 3.940
C-H: [CH]1CCC2CCC2CN1 + [H]; 3.963
N-H: C1C[N]CC2CCC2C1 + [H]; 4.105
C-H: C1CNCC2CC[C]2C1 + [H]; 4.167
C-H: [CH]1CCNCC2CCC12 + [H]; 4.196
C-H: C1CNC[C]2CCC2C1 + [H]; 4.200
C-H: [CH]1CNCC2CCC2C1 + [H]; 4.247
C-H: [CH]1CC2CNCCCC12 + [H]; 4.293
C-H: [CH]1CC2CCCNCC12 + [H]; 4.295

O=C(O)OCC1CO1

C-O: [O]C(=O)O + [CH2]C1CO1; 3.748
C-C: [CH2]OC(=O)O + [CH]1CO1; 4.135
C-H: O=C(O)O[CH]C1CO1 + [H]; 4.194
C-O: O=[C]O + [O]CC1CO1; 4.416
C-H: O=C(O)OCC1[CH]O1 + [H]; 4.508
C-H: O=C(O)OC[C]1CO1 + [H]; 4.508
O-H: [O]C(=O)OCC1CO1 + [H]; 4.789
C-O: O=[C]OCC1CO1 + [OH]; 4.855

NC(=O)c1csc(N)n1

N-H: [NH]c1nc(C(N)=O)cs1 + [H]; 3.837
C-N: [NH2] + Nc1nc([C]=O)cs1; 4.477
C-C: N[C]=O + Nc1n[c]cs1; 4.604
C-N: NC(=O)c1cs[c]n1 + [NH2]; 4.616
N-H: [NH]C(=O)c1csc(N)n1 + [H]; 5.015
C-H: NC(=O)c1[c]sc(N)n1 + [H]; 5.236